Relaxed molecules: computed positions (bohr); atoms in the order of the SMILES, hydrogens last

# CC(=O)N[C@H]1O[C@H]1C(C)=O

Double bonds: C2=O3, C8=O10

Angles: C1–C2–O3 122°, C1–C2–N4 115°, O3–C2–N4 123°, C2–N4–C5 121°, N4–C5–O6 117°, N4–C5–C7 121°, O6–C5–C7 59°, C5–O6–C7 63°, C5–C7–O6 58°, C5–C7–C8 119°, O6–C7–C8 117°, C7–C8–C9 116°, C7–C8–O10 121°, C9–C8–O10 123°

{"atoms": ["C", "C", "O", "N", "C", "O", "C", "C", "C", "O", "H", "H", "H", "H", "H", "H", "H", "H", "H"],
 "positions": [[-0.201, 5.677, 2.488], [-1.574, 4.038, 0.61], [-3.68, 4.542, -0.158], [-0.279, 1.932, -0.154], [-1.239, 0.321, -2.031], [0.428, -0.344, -4.007], [-0.326, -2.307, -2.302], [1.637, -3.264, -0.497], [1.284, -5.931, 0.406], [3.35, -1.925, 0.223], [0.115, 7.517, 1.631], [1.599, 4.885, 3.083], [-1.411, 5.946, 4.127], [1.502, 1.602, 0.432], [-3.15, 0.799, -2.567], [-1.575, -3.714, -3.113], [2.693, -6.381, 1.825], [-0.61, -6.16, 1.188], [1.443, -7.23, -1.185]]}

# FC(F)(F)c1ccc(/C=C/c2ccco2)cc1

Double bond: C9=C10
Aromatic bonds: C5:C6, C5:C17, C6:C7, C7:C8, C8:C16, C11:C12, C11:O15, C12:C13, C13:C14, C14:O15, C16:C17

Angles: F1–C2–F3 107°, F1–C2–F4 107°, F1–C2–C5 112°, F3–C2–F4 107°, F3–C2–C5 112°, F4–C2–C5 112°, C2–C5–C6 119°, C2–C5–C17 121°, C6–C5–C17 120°, C5–C6–C7 120°, C6–C7–C8 121°, C7–C8–C9 119°, C7–C8–C16 118°, C9–C8–C16 123°, C8–C9–C10 126°, C9–C10–C11 124°, C10–C11–C12 132°, C10–C11–O15 119°, C12–C11–O15 110°, C11–C12–C13 107°, C12–C13–C14 106°, C13–C14–O15 111°, C11–O15–C14 107°, C8–C16–C17 121°, C5–C17–C16 120°

C9=C10 E: C8 and C11 on opposite sides

{"atoms": ["F", "C", "F", "F", "C", "C", "C", "C", "C", "C", "C", "C", "C", "C", "O", "C", "C", "H", "H", "H", "H", "H", "H", "H", "H", "H"],
 "positions": [[-0.017, -9.423, 4.875], [-0.236, -7.17, 6.017], [-2.457, -7.166, 7.216], [1.575, -7.079, 7.783], [-0.007, -5.032, 4.174], [2.365, -4.397, 3.239], [2.594, -2.453, 1.5], [0.477, -1.102, 0.667], [0.85, 0.958, -1.137], [-0.927, 2.609, -1.893], [-0.483, 4.63, -3.656], [-2.04, 6.461, -4.59], [-0.549, 7.954, -6.272], [1.796, 6.922, -6.234], [1.878, 4.898, -4.656], [-1.895, -1.788, 1.616], [-2.139, -3.732, 3.354], [4.02, -5.41, 3.878], [4.44, -1.953, 0.778], [2.744, 1.162, -1.886], [-2.838, 2.509, -1.174], [-4.004, 6.702, -4.125], [-1.135, 9.567, -7.36], [3.536, 7.379, -7.176], [-3.572, -0.807, 0.99], [-3.979, -4.236, 4.075]]}

# CC#C/C=C/C=C\C=C/C=O

Double bonds: C4=C5, C6=C7, C8=C9, C10=O11
Triple bond: C2#C3

Angles: C1–C2–C3 180°, C2–C3–C4 179°, C3–C4–C5 124°, C4–C5–C6 122°, C5–C6–C7 127°, C6–C7–C8 125°, C7–C8–C9 127°, C8–C9–C10 125°, C9–C10–O11 123°

C4=C5 E: C3 and C6 on opposite sides
C6=C7 Z: C5 and C8 on the same side
C8=C9 Z: C7 and C10 on the same side

{"atoms": ["C", "C", "C", "C", "C", "C", "C", "C", "C", "C", "O", "H", "H", "H", "H", "H", "H", "H", "H", "H", "H"],
 "positions": [[-8.378, -3.566, 4.187], [-5.901, -3.515, 2.978], [-3.847, -3.456, 1.977], [-1.434, -3.451, 0.807], [-0.193, -1.327, 0.132], [2.264, -1.411, -1.048], [3.672, 0.592, -1.795], [2.92, 3.206, -1.53], [4.262, 5.254, -2.25], [6.755, 5.189, -3.447], [7.884, 7.089, -4.065], [-9.705, -2.366, 3.173], [-9.131, -5.478, 4.22], [-8.253, -2.887, 6.125], [-0.565, -5.271, 0.453], [-1.082, 0.478, 0.497], [3.038, -3.281, -1.351], [5.482, 0.191, -2.651], [1.099, 3.554, -0.668], [3.5, 7.129, -1.953], [7.606, 3.32, -3.785]]}

# COCCCS(C)(=O)=O

Double bonds: S6=O8, S6=O9

Angles: C1–O2–C3 111°, O2–C3–C4 108°, C3–C4–C5 113°, C4–C5–S6 112°, C5–S6–C7 103°, C5–S6–O8 109°, C5–S6–O9 108°, C7–S6–O8 108°, C7–S6–O9 108°, O8–S6–O9 119°

{"atoms": ["C", "O", "C", "C", "C", "S", "C", "O", "O", "H", "H", "H", "H", "H", "H", "H", "H", "H", "H", "H", "H"],
 "positions": [[-1.632, -0.147, 5.688], [-1.724, -1.272, 3.275], [-2.85, 0.354, 1.484], [-2.566, -0.844, -1.101], [0.173, -1.405, -1.806], [1.883, 1.401, -2.497], [4.791, 0.25, -3.663], [2.39, 2.733, -0.187], [0.614, 2.682, -4.526], [-3.533, 0.258, 6.396], [-0.71, -1.477, 6.95], [-0.55, 1.612, 5.636], [-4.859, 0.611, 1.917], [-1.933, 2.205, 1.541], [-3.587, -2.632, -1.121], [-3.412, 0.378, -2.526], [0.26, -2.547, -3.518], [1.156, -2.36, -0.272], [4.464, -0.817, -5.386], [5.926, 1.918, -4.058], [5.694, -0.897, -2.219]]}